Heats of reaction (computed, isolated molecules, 298.15 K, machine-learned potential, ±0.02 eV):

reaction: type | heat of reaction (eV)
C=C(OC)C1NCCS1 + hydrogen chloride, Cl → COC(C)(Cl)C1NCCS1: addition of hydrogen chloride to the C=C bond | -0.659
C=C(OC)C1NCCS1 + bromine, BrBr → COC(Br)(CBr)C1NCCS1: addition of bromine to the C=C bond | -1.108
CC(=O)C(O)CCl + chlorine, ClCl → CC(=O)C(O)(Cl)CCl + hydrogen chloride, Cl: chlorination of a saturated carbon | -1.423
CC(=O)C(O)CCl → CC(=O)C(=O)CCl + hydrogen, [H][H]: loss of hydrogen from the alcohol | 0.978
CC(=CS(C)=O)CCl + hydrogen chloride, Cl → CC(CCl)C(Cl)S(C)=O: addition of hydrogen chloride to the C=C bond | -0.597
CC(=CS(C)=O)CCl + hydrogen chloride, Cl → CS(=O)CC(C)(Cl)CCl: addition of hydrogen chloride to the C=C bond | -0.717